**Calculated bond lengths and angles (gas phase, atoms numbered as in the SMILES, hydrogens last)**

NC(=O)CC(=O)c1cccc(-c2ccccc2)c1

bond	length (Å)
N1-C2	1.355
C2=O3	1.215
C2-C4	1.524
C4-C5	1.519
C5=O6	1.217
C5-C7	1.486
C7:C8	1.397
C8:C9	1.386
C9:C10	1.393
C10:C11	1.396
C11-C12	1.479
C12:C13	1.398
C13:C14	1.389
C14:C15	1.391
C15:C16	1.391
C16:C17	1.389
C11:C18	1.397
C18:C7	1.394
C17:C12	1.397
N1-H19	1.005
N1-H20	1.003
C4-H21	1.088
C4-H22	1.085
C8-H23	1.080
C9-H24	1.081
C10-H25	1.082
C13-H26	1.082
C14-H27	1.081
C15-H28	1.081
C16-H29	1.081
C17-H30	1.082
C18-H31	1.081

angle	value (degrees)
N1-C2-O3	123.6
N1-C2-C4	113.7
O3-C2-C4	122.7
C2-C4-C5	109.5
C4-C5-O6	119.6
C4-C5-C7	118.6
O6-C5-C7	121.7
C5-C7-C8	118.8
C5-C7-C18	121.1
C8-C7-C18	120.1
C7-C8-C9	119.5
C8-C9-C10	120.3
C9-C10-C11	121.0
C10-C11-C12	121.3

O=[N+]([O-])c1ccc(C/C(=N/O)C2CC2)cc1

bond	length (Å)
O1=N2	1.222
N2-O3	1.223
N2-C4	1.467
C4:C5	1.385
C5:C6	1.388
C6:C7	1.395
C7-C8	1.512
C8-C9	1.504
C9=N10	1.282
N10-O11	1.407
C9-C12	1.475
C12-C13	1.516
C13-C14	1.493
C7:C15	1.396
C15:C16	1.387
C16:C4	1.386
C14-C12	1.508
C5-H17	1.078
C6-H18	1.082
C8-H19	1.090
C8-H20	1.091
O11-H21	0.959
C12-H22	1.077
C13-H23	1.078
C13-H24	1.080
C14-H25	1.079
C14-H26	1.079
C15-H27	1.081
C16-H28	1.078

angle	value (degrees)
O1-N2-O3	124.7
O1-N2-C4	117.6
O3-N2-C4	117.6
N2-C4-C5	118.8
N2-C4-C16	119.0
C5-C4-C16	122.2
C4-C5-C6	118.4
C5-C6-C7	121.0
C6-C7-C8	120.6
C6-C7-C15	119.0
C8-C7-C15	120.4
C7-C8-C9	113.1
C8-C9-N10	114.5
C8-C9-C12	121.2

CSCOC(=O)OCS

bond	length (Å)
C1-S2	1.803
S2-C3	1.785
C3-O4	1.435
O4-C5	1.334
C5=O6	1.202
C5-O7	1.334
O7-C8	1.431
C8-S9	1.796
C1-H10	1.087
C1-H11	1.087
C1-H12	1.088
C3-H13	1.086
C3-H14	1.085
C8-H15	1.085
C8-H16	1.084
S9-H17	1.337

angle	value (degrees)
C1-S2-C3	98.7
S2-C3-O4	113.1
C3-O4-C5	114.5
O4-C5-O6	126.3
O4-C5-O7	107.8
O6-C5-O7	125.9
C5-O7-C8	113.9
O7-C8-S9	114.0

CC(=O)NC[C@H]([SiH3])Cl

bond	length (Å)
C1-C2	1.506
C2=O3	1.220
C2-N4	1.360
N4-C5	1.443
C5-C6	1.523
C6-Si7	1.894
C6-Cl8	1.807
C1-H9	1.088
C1-H10	1.088
C1-H11	1.087
N4-H12	1.004
C5-H13	1.090
C5-H14	1.089
C6-H15	1.091
Si7-H16	1.475
Si7-H17	1.472
Si7-H18	1.471

angle	value (degrees)
C1-C2-O3	122.3
C1-C2-N4	115.9
O3-C2-N4	121.8
C2-N4-C5	120.9
N4-C5-C6	113.7
C5-C6-Si7	117.4
C5-C6-Cl8	108.8
Si7-C6-Cl8	107.4